Conformers (calculated, gas phase, atoms numbered as in the SMILES, hydrogens last, machine-learned potential, ±0.4 kJ/mol):

**C=CCC(=O)CCC(=O)c1ccc(C)cc1**

conformer,shape,energy above the lowest (kJ/mol)
1,C1-C2-C3-C4 -116°; C2-C3-C4-O5 -119°; C3-C4-C6-C7 145°; C4-C6-C7-C8 -65°; C6-C7-C8-O9 0°,0.0
2,C1-C2-C3-C4 -125°; C2-C3-C4-O5 1°; C3-C4-C6-C7 -143°; C4-C6-C7-C8 67°; C6-C7-C8-O9 -2°,0.4
3,C1-C2-C3-C4 115°; C2-C3-C4-O5 -127°; C3-C4-C6-C7 148°; C4-C6-C7-C8 -65°; C6-C7-C8-O9 -2°,1.2
4,C1-C2-C3-C4 -114°; C2-C3-C4-O5 -88°; C3-C4-C6-C7 -170°; C4-C6-C7-C8 -175°; C6-C7-C8-O9 2°,3.4
5,C1-C2-C3-C4 126°; C2-C3-C4-O5 1°; C3-C4-C6-C7 173°; C4-C6-C7-C8 178°; C6-C7-C8-O9 -4°,4.9

**C=CCC(=O)CCC(=O)c1ccc(Cl)cc1**

conformer,shape,energy above the lowest (kJ/mol)
1,C1-C2-C3-C4 -132°; C2-C3-C4-O5 -12°; C3-C4-C6-C7 150°; C4-C6-C7-C8 -66°; C6-C7-C8-O9 -3°,0.0
2,C1-C2-C3-C4 -114°; C2-C3-C4-O5 -123°; C3-C4-C6-C7 150°; C4-C6-C7-C8 -65°; C6-C7-C8-O9 -2°,1.0
3,C1-C2-C3-C4 -125°; C2-C3-C4-O5 1°; C3-C4-C6-C7 -146°; C4-C6-C7-C8 66°; C6-C7-C8-O9 0°,1.2
4,C1-C2-C3-C4 -121°; C2-C3-C4-O5 -109°; C3-C4-C6-C7 -164°; C4-C6-C7-C8 68°; C6-C7-C8-O9 7°,1.5
5,C1-C2-C3-C4 -113°; C2-C3-C4-O5 129°; C3-C4-C6-C7 -152°; C4-C6-C7-C8 66°; C6-C7-C8-O9 2°,2.2

**C=CCC(=O)CCC(=O)c1ccco1**

conformer,shape,energy above the lowest (kJ/mol)
1,C1-C2-C3-C4 -116°; C2-C3-C4-O5 -124°; C3-C4-C6-C7 148°; C4-C6-C7-C8 -66°; C6-C7-C8-O9 -1°,0.0
2,C1-C2-C3-C4 7°; C2-C3-C4-O5 -98°; C3-C4-C6-C7 -177°; C4-C6-C7-C8 69°; C6-C7-C8-O9 16°,2.0
3,C1-C2-C3-C4 -115°; C2-C3-C4-O5 -89°; C3-C4-C6-C7 -173°; C4-C6-C7-C8 -179°; C6-C7-C8-O9 -1°,4.1
4,C1-C2-C3-C4 -23°; C2-C3-C4-O5 110°; C3-C4-C6-C7 -142°; C4-C6-C7-C8 64°; C6-C7-C8-O9 0°,4.5
5,C1-C2-C3-C4 -126°; C2-C3-C4-O5 4°; C3-C4-C6-C7 -145°; C4-C6-C7-C8 66°; C6-C7-C8-O9 3°,5.0

**C=CCC(=O)CCC=O**

conformer,shape,energy above the lowest (kJ/mol)
1,C1-C2-C3-C4 130°; C2-C3-C4-O5 13°; C3-C4-C6-C7 -153°; C4-C6-C7-C8 67°; C6-C7-C8-O9 3°,0.0
2,C1-C2-C3-C4 -115°; C2-C3-C4-O5 -122°; C3-C4-C6-C7 149°; C4-C6-C7-C8 -66°; C6-C7-C8-O9 0°,1.0
3,C1-C2-C3-C4 -8°; C2-C3-C4-O5 101°; C3-C4-C6-C7 176°; C4-C6-C7-C8 -71°; C6-C7-C8-O9 -10°,2.9
4,C1-C2-C3-C4 -114°; C2-C3-C4-O5 -90°; C3-C4-C6-C7 -170°; C4-C6-C7-C8 -176°; C6-C7-C8-O9 1°,4.1
5,C1-C2-C3-C4 110°; C2-C3-C4-O5 -107°; C3-C4-C6-C7 -173°; C4-C6-C7-C8 -177°; C6-C7-C8-O9 0°,7.1

19
C=CCC(=O)CCC=O conformer 1, 0.0 kJ/mol
C 2.1370 0.0530 2.9381
C 1.2361 0.5693 2.1052
C 1.1478 0.2145 0.6580
C -0.2448 -0.1655 0.2070
O -1.2289 0.0442 0.8791
C -0.3432 -0.8307 -1.1519
C -1.6931 -0.5884 -1.7937
C -1.8843 0.8600 -2.1460
O -1.0350 1.7037 -1.9862
H 2.8661 -0.6728 2.6011
H 2.1679 0.3400 3.9788
H 0.5093 1.2838 2.4684
H 1.4245 1.0688 0.0289
H 1.8412 -0.5897 0.4017
H -0.1777 -1.8997 -0.9970
H 0.4641 -0.4680 -1.7875
H -2.5031 -0.8750 -1.1205
H -1.8200 -1.1752 -2.7068
H -2.8639 1.1277 -2.5767

19
C=CCC(=O)CCC=O conformer 2, 1.0 kJ/mol
C -1.3394 0.8151 -2.5993
C -0.9510 -0.3571 -2.1007
C -1.2457 -0.8201 -0.7047
C 0.0159 -0.9741 0.1203
O 0.3227 -2.0273 0.6327
C 0.8983 0.2523 0.2592
C 1.6232 0.2577 1.5897
C 0.6689 0.4174 2.7390
O -0.5264 0.5312 2.6041
H -1.0984 1.1038 -3.6119
H -1.9176 1.5113 -2.0056
H -0.3781 -1.0364 -2.7223
H -1.8777 -0.0870 -0.1984
H -1.7520 -1.7842 -0.7070
H 0.2967 1.1514 0.1344
H 1.6139 0.2315 -0.5657
H 2.3597 1.0625 1.6489
H 2.1669 -0.6771 1.7414
H 1.1202 0.4292 3.7458

19
C=CCC(=O)CCC=O conformer 3, 2.9 kJ/mol
C 0.2541 -2.1599 -1.0214
C 1.3074 -1.9985 -0.2228
C 1.4175 -1.0034 0.9022
C 0.2683 -0.0225 0.9607
O -0.6413 -0.1551 1.7491
C 0.3197 1.1498 0.0020
C -0.9224 2.0111 0.0874
C -2.1420 1.3481 -0.4879
O -2.1191 0.3254 -1.1291
H -0.6399 -1.5562 -0.9386
H 0.2692 -2.9159 -1.7932
H 2.1753 -2.6339 -0.3552
H 2.3543 -0.4501 0.7930
H 1.4543 -1.5303 1.8564
H 1.2115 1.7327 0.2436
H 0.4650 0.7594 -1.0064
H -1.1466 2.2741 1.1224
H -0.7886 2.9532 -0.4521
H -3.0967 1.8721 -0.3101

19
C=CCC(=O)CCC=O conformer 4, 4.1 kJ/mol
C -2.8735 -0.2030 -1.0151
C -2.1683 -1.0478 -0.2651
C -1.4785 -0.6653 1.0125
C 0.0233 -0.7733 0.8148
O 0.6154 -1.8052 1.0421
C 0.7142 0.4584 0.2849
C 2.1537 0.2049 -0.1024
C 2.8758 1.4443 -0.5398
O 2.3850 2.5476 -0.5641
H -3.3378 -0.5249 -1.9357
H -3.0107 0.8298 -0.7215
H -2.0441 -2.0771 -0.5811
H -1.7515 0.3532 1.2892
H -1.7544 -1.3492 1.8142
H 0.6525 1.2326 1.0542
H 0.1372 0.8466 -0.5570
H 2.7117 -0.2366 0.7274
H 2.2247 -0.5308 -0.9078
H 3.9253 1.2958 -0.8498